Bonds broken and formed, calculated (gas phase, 298.15 K, bond dissociation enthalpies in kJ/mol, ±2 kJ/mol)

CCCOC(=O)CC(F)(F)F + N -> CCCOC(=O)CN + FC(F)F; broken C-C in CCCOC(=O)CC(F)(F)F 391.9, N-H in N 448.6; formed C-N in CCCOC(=O)CN 345.9, C-H in FC(F)F 446.1; ΔH 840.5 - 792.0 = 48.5 kJ/mol

CCCOC(=O)CC(N)=O + S -> NC(=O)CC(=O)S + CCCO; broken C-O in CCCOC(=O)CC(N)=O 425.1, S-H in S 380.5; formed C-S in NC(=O)CC(=O)S 314.3, O-H in CCCO 437.6; ΔH 805.6 - 751.9 = 53.7 kJ/mol

CCCOC(=O)CO + C -> CCCOC + O=CCO; broken O-C in CCCOC(=O)CO 426.0, C-H in C 438.0; formed O-C in CCCOC 349.6, C-H in O=CCO 382.7; ΔH 864.0 - 732.3 = 131.7 kJ/mol

CCCOC(=O)CS + C -> CC + CCOC(=O)CS; broken C-C in CCCOC(=O)CS 379.5, C-H in C 438.0; formed C-C in CC 376.5, C-H in CCOC(=O)CS 430.2; ΔH 817.5 - 806.7 = 10.8 kJ/mol